Isomers, calculated (isolated molecules, 298.15 K):

**C14H26FN5O2S2 (±0.3 kcal/mol)**

isomer: enthalpy above the lowest of these (kcal/mol)
CN[C@H]1C[C@](F)(N(C)C)CCC[C@]1(CSc1nc[nH]n1)S(C)(=O)=O: 0.0
CN[C@H]1C[C@@](F)(N(C)C)CCC[C@]1(CSc1nc[nH]n1)S(C)(=O)=O: 0.7
CN[C@H]1C[C@@](F)(N(C)C)CCC[C@@]1(CSc1nc[nH]n1)S(C)(=O)=O: 0.2
CN[C@H]1C[C@](F)(N(C)C)CCC[C@@]1(CSc1nc[nH]n1)S(C)(=O)=O: 2.7

**C6H11NO3 (±0.5 kcal/mol)**

C=C[C@H](CO)OC(=O)CN: 38.6
COC[C@H]1O[C@H]1NC(C)=O: 52.3
CC(=O)O[C@H]1O[C@@H]1N(C)C: 51.7
CN(C)[C@H]1O[C@H]1CC(=O)O: 45.6
CC(=O)C[C@H](N)OC(C)=O: 10.5
CC(=O)O[C@H](CN)C(C)=O: 18.3
CC(=O)N[C@H]1O[C@@H]1CCO: 38.9
C=C[C@H](N)OC(=O)COC: 46.0
CC(=O)O[C@H](CN)[C@@H]1CO1: 46.9
C=C[C@H](O)OC(=O)CCN: 30.8
C=C[C@H](OC)OC(=O)CN: 44.5
CC(=O)N[C@H](C)OC(C)=O: 0.0

**C6H9NO4 (±0.2 kcal/mol)**

CC#C[C@H](O)[C@@H](O)C[N+](=O)[O-]: 0.0
CC#C[C@H](O)[C@H](O)C[N+](=O)[O-]: 0.4

**C9H17NOS (±0.2 kcal/mol)**

CS[C@@H]1CC[C@H](NC(C)=O)CC1: 0.6
CS[C@@H]1CC[C@@H](NC(C)=O)CC1: 0.0

**C4H4F3N3S (±0.5 kcal/mol)**

FC(F)(F)CNc1csnn1: 19.9
CNc1nc(C(F)(F)F)ns1: 0.0

**C21H36OS (±0.3 kcal/mol)**

C1CCC[C@]23C[C@H](CCC[C@@H]4CCSC4)CC[C@@H]2CO[C@H]3CC1: 10.4
C1CCC[C@]23C[C@H](CCC[C@H]4CCSC4)CC[C@@H]2CO[C@H]3CC1: 10.3
C1CCC[C@]23C[C@H](CCC[C@@H]4CCSC4)CC[C@H]2CO[C@@H]3CC1: 0.8
C1CCC[C@]23C[C@H](CCC[C@@H]4CCSC4)CC[C@H]2CO[C@H]3CC1: 0.0